Electron affinities of radicals (computed, gas phase, 298.15 K, machine-learned potential, ±2 kJ/mol):

radical	anion	electron affinity (kJ/mol)
C=CCOC(=O)c1cccc(C[NH])c1	C=CCOC(=O)c1cccc(C[NH-])c1	114.9
O=C([CH]c1ccccc1)C=CO	O=C(C=CO)[CH-]c1ccccc1	232.4
[O]C=CC(=O)Cc1ccccc1	O=C(C=C[O-])Cc1ccccc1	291.7